## Conformers, calculated (gas phase, atoms numbered as in the SMILES, hydrogens last, ±0.1 kcal/mol)

### C[C@@H]1COC(=O)[C@H]1O

conformer: shape, energy above the lowest (kcal/mol)
- 1: C5-C7-O8-H16 -28°, 0.00
- 2: C5-C7-O8-H16 -57°, 2.07

### C=CC/C=C\[C@@H](C=C)OC=C

- 1: C1-C2-C3-C4 -10°; C2-C3-C4-C5 118°; C4-C5-C6-C7 99°; C5-C6-C7-C8 119°; C5-C6-O9-C10 76°, 0.00
- 2: C1-C2-C3-C4 121°; C2-C3-C4-C5 -92°; C4-C5-C6-C7 100°; C5-C6-C7-C8 112°; C5-C6-O9-C10 158°, 0.94
- 3: C1-C2-C3-C4 -10°; C2-C3-C4-C5 92°; C4-C5-C6-C7 93°; C5-C6-C7-C8 -116°; C5-C6-O9-C10 162°, 1.03
- 4: C1-C2-C3-C4 -117°; C2-C3-C4-C5 -108°; C4-C5-C6-C7 103°; C5-C6-C7-C8 112°; C5-C6-O9-C10 157°, 1.06
- 5: C1-C2-C3-C4 -121°; C2-C3-C4-C5 97°; C4-C5-C6-C7 103°; C5-C6-C7-C8 111°; C5-C6-O9-C10 156°, 1.54

### CS(=O)(=O)C[C@@H](F)C1CC1

- 1: C1-S2-C5-C6 -71°; S2-C5-C6-F7 71°; C5-C6-C8-C9 161°, 0.00
- 2: C1-S2-C5-C6 65°; S2-C5-C6-F7 -62°; C5-C6-C8-C9 90°, 1.65
- 3: C1-S2-C5-C6 84°; S2-C5-C6-F7 168°; C5-C6-C8-C9 167°, 1.68
- 4: C1-S2-C5-C6 -69°; S2-C5-C6-F7 76°; C5-C6-C8-C9 46°, 1.97
- 5: C1-S2-C5-C6 -175°; S2-C5-C6-F7 162°; C5-C6-C8-C9 -81°, 2.52

### C=C(C)/C=C(/C)c1ccc(C(F)(F)F)cc1

- 1: C1-C2-C4-C5 -180°; C4-C5-C7-C8 91°; C9-C10-C11-F12 152°, 0.00
- 2: C1-C2-C4-C5 173°; C4-C5-C7-C8 -73°; C9-C10-C11-F12 155°, 0.06
- 3: C1-C2-C4-C5 47°; C4-C5-C7-C8 -126°; C9-C10-C11-F12 149°, 0.69